Conformers of CSc1cccc(NC(=O)c2cccc3cnccc23)c1, calculated (gas phase, atoms numbered as in the SMILES, hydrogens last, ±0.1 kcal/mol)

| conformer | shape | relative energy (kcal/mol) |
| --- | --- | --- |
| 1 | C1-S2-C3-C4 -179°; C6-C7-N8-C9 175°; C7-N8-C9-O10 -3°; N8-C9-C11-C12 -45° | 0.00 |
| 2 | C1-S2-C3-C4 0°; C6-C7-N8-C9 -9°; C7-N8-C9-O10 0°; N8-C9-C11-C12 -45° | 0.80 |
| 3 | C1-S2-C3-C4 3°; C6-C7-N8-C9 9°; C7-N8-C9-O10 3°; N8-C9-C11-C12 45° | 0.82 |
| 4 | C1-S2-C3-C4 0°; C6-C7-N8-C9 6°; C7-N8-C9-O10 2°; N8-C9-C11-C12 -134° | 1.39 |
| 5 | C1-S2-C3-C4 57°; C6-C7-N8-C9 -11°; C7-N8-C9-O10 -1°; N8-C9-C11-C12 -45° | 1.68 |